Electron affinities of radicals (computed, gas phase, 298.15 K, machine-learned potential, ±0.6 kcal/mol)

radical: anion, electron affinity (kcal/mol)
O=C([CH]C1CC1)c1cccc(O)c1: O=C([CH-]C1CC1)c1cccc(O)c1, 44.8
[O]c1cccc(C(=O)CC2CC2)c1: O=C(CC1CC1)c1cccc([O-])c1, 60.4
CN(C)C1=Nc2ccc(N(C)C)cc2[N]1: CN(C)c1ccc2nc(N(C)C)[n-]c2c1, 52.0
[NH]C(=O)C1CC(C2CC2)C(=O)O1: [NH-]C(=O)C1CC(C2CC2)C(=O)O1, 79.7
NC(=O)[C]1CC(C2CC2)C(=O)O1: NC(=O)[C-]1CC(C2CC2)C(=O)O1, 36.8
NC(=O)C1C[C](C2CC2)C(=O)O1: NC(=O)C1C[C-](C2CC2)C(=O)O1, 44.4